# Reaction enthalpies from bond strengths, calculated (gas phase, 298.15 K, bond dissociation enthalpies in kcal/mol, ±0.6 kcal/mol)

CCNC(=O)c1cccc(C(=O)O)c1 + hydrogen chloride (Cl) -> chloromethane (CCl) + CNC(=O)c1cccc(C(=O)O)c1; broken C-C in CCNC(=O)c1cccc(C(=O)O)c1 83.3, Cl-H in hydrogen chloride (Cl) 103.0; formed C-Cl in chloromethane (CCl) 83.6, C-H in CNC(=O)c1cccc(C(=O)O)c1 93.4; ΔH 186.3 - 177.0 = 9.3 kcal/mol